Vibrations (computed, isolated molecules, harmonic)

C=C(C)/C=N\OC(=O)CS, C6H9NO2S:

Harmonic vibrations (cm^-1): 30, 39, 94, 129, 133, 178, 257, 265, 294, 322, 345, 442, 485, 543, 579, 649, 711, 734, 769, 810, 833, 910, 934, 949, 979, 999, 1017, 1063, 1073, 1163, 1276, 1293, 1341, 1360, 1423, 1454, 1457, 1489, 1502, 1652, 1678, 1829, 2716, 3057, 3110, 3137, 3141, 3150, 3161, 3178, 3244
Zero-point energy: 379 kJ/mol
Entropy at 298.15 K (vibrations below 60 cm^-1 counted as 60): 438.6 J/(mol K)
Rotational constants (GHz): 2.136, 0.592, 0.497

CO[C@H]1SC[C@]23NCS[C@H]2[C@@H](NO)[C@@]3(C(N)=O)S1, C9H15N3O3S3:

Harmonic vibrations (cm^-1): 76, 83, 90, 106, 108, 127, 136, 153, 167, 185, 190, 233, 256, 272, 282, 291, 304, 325, 356, 369, 383, 406, 419, 448, 461, 490, 534, 570, 598, 629, 658, 673, 714, 732, 746, 749, 764, 816, 857, 908, 922, 946, 953, 957, 972, 985, 1013, 1053, 1074, 1086, 1104, 1112, 1116, 1134, 1178, 1190, 1204, 1211, 1215, 1237, 1249, 1256, 1287, 1306, 1314, 1331, 1334, 1374, 1391, 1464, 1470, 1483, 1497, 1506, 1518, 1521, 1603, 1733, 2993, 3016, 3028, 3068, 3088, 3108, 3108, 3136, 3155, 3169, 3474, 3490, 3584, 3724, 3833
Zero-point energy: 676 kJ/mol
Entropy at 298.15 K (vibrations below 60 cm^-1 counted as 60): 562.2 J/(mol K)
Rotational constants (GHz): 0.422, 0.328, 0.300

C=COCC(=C)c1ccccc1, C11H12O:

Harmonic vibrations (cm^-1): 36, 50, 78, 127, 193, 213, 253, 265, 372, 410, 446, 500, 523, 596, 627, 630, 698, 713, 722, 762, 792, 830, 853, 927, 932, 964, 986, 988, 993, 1004, 1018, 1030, 1050, 1051, 1109, 1142, 1174, 1207, 1244, 1264, 1311, 1342, 1354, 1364, 1408, 1447, 1457, 1483, 1518, 1537, 1624, 1651, 1677, 1685, 3007, 3062, 3154, 3180, 3181, 3186, 3195, 3201, 3207, 3210, 3244, 3275
Zero-point energy: 525 kJ/mol
Entropy at 298.15 K (vibrations below 60 cm^-1 counted as 60): 435.1 J/(mol K)
Rotational constants (GHz): 1.742, 0.569, 0.465

C#C[C@]1(Oc2nncc(C(F)(F)F)n2)CON(C(C)=O)[C@@H]1CCO, C13H13F3N4O4:

Harmonic vibrations (cm^-1): 16, 18, 39, 49, 58, 90, 95, 113, 119, 126, 137, 154, 164, 169, 174, 205, 214, 244, 280, 311, 318, 339, 354, 369, 426, 444, 470, 484, 495, 528, 549, 557, 577, 591, 594, 610, 638, 651, 678, 694, 698, 716, 737, 741, 774, 795, 818, 889, 920, 925, 944, 973, 996, 1028, 1032, 1054, 1061, 1065, 1080, 1092, 1102, 1126, 1139, 1170, 1188, 1200, 1205, 1226, 1234, 1243, 1252, 1292, 1311, 1356, 1367, 1375, 1388, 1402, 1413, 1419, 1432, 1447, 1473, 1474, 1477, 1485, 1494, 1512, 1589, 1602, 1725, 2180, 3026, 3026, 3048, 3063, 3094, 3099, 3110, 3138, 3180, 3194, 3239, 3458, 3732
Zero-point energy: 701 kJ/mol
Entropy at 298.15 K (vibrations below 60 cm^-1 counted as 60): 654.5 J/(mol K)
Rotational constants (GHz): 0.436, 0.115, 0.112